## Geometry (computed, isolated molecules, Å, at the energy minimum)

38
C15H19NO2S
C 1.0866 0.8929 1.2485
H 1.0390 0.3520 2.1810
H -2.6377 0.6163 2.9122
H -0.9911 -0.8253 -3.1220
C 4.0515 3.1851 1.2464
H 4.4659 2.8642 0.2928
C -2.1548 -2.0532 -1.8043
H -0.5388 -5.0556 -3.6428
H -1.5266 1.6548 1.9900
H -3.3197 -1.2156 -0.2107
H 4.8713 3.3223 1.9481
C -0.9653 -0.2663 0.2499
C -0.9910 -4.2185 -3.1301
H -3.5044 -0.3845 -1.7623
C -0.6684 -2.9154 -3.5014
H 0.0355 -2.7403 -4.3028
C 2.7778 2.4235 3.1402
H 2.2151 1.5857 3.5405
C -2.7910 -0.8802 -1.1058
C 1.9067 2.3488 -0.3569
C 0.1760 0.7086 0.2505
H -2.1367 -5.4471 -1.7948
H 2.1688 3.3318 3.2387
C -1.8906 -4.4383 -2.0949
H -3.1530 -3.5288 -0.6133
C -1.2489 -1.8388 -2.8441
O -1.5951 -0.3674 1.4988
C -2.2348 0.8281 1.9268
C 2.0976 1.8460 0.9083
H -0.6016 -1.2789 0.0557
N 3.1611 2.1674 1.7614
O -1.8452 0.1295 -0.7678
H 3.5486 4.1520 1.1027
C -2.4649 -3.3573 -1.4314
S 0.5275 1.6717 -1.1210
H 2.4948 3.0855 -0.8749
H -3.0432 1.1040 1.2503
H 3.6789 2.5413 3.7387

Structure: CO[C@@H](OCc1ccccc1)c1cc(N(C)C)cs1

29
C9H13NO6
C -0.3731 -0.8128 -0.1729
H 0.0119 2.3688 0.0640
O 2.2765 -0.2429 0.0200
C -1.7389 -0.9252 -2.0736
H -1.8192 1.9742 -1.5997
H -2.6521 -0.4407 -2.4142
C -0.8358 0.0676 -1.3263
H -1.2420 -1.3756 -2.9316
H -1.4956 -2.7915 -1.2882
H -1.5583 2.7194 0.7929
O 0.9334 -1.9741 2.2405
C -1.6435 1.2548 -0.7983
H -1.1352 0.0402 2.9917
H 4.1331 0.0358 0.8975
H 3.7298 1.1854 -0.3916
N -2.0780 -1.9823 -1.0849
C -0.9467 1.9330 0.3599
C 3.6550 0.1502 -0.0711
C 1.5581 0.4829 0.8757
H 4.0977 -0.5167 -0.8009
C 0.1254 -0.0563 1.0535
C 0.1826 -1.0417 2.2402
O 1.9653 1.4461 1.4651
O -1.5612 -1.5146 0.1717
H 0.0046 0.4040 -1.9340
H 0.3977 -1.5210 -0.4856
H -2.6144 0.8981 -0.4527
O -0.7269 0.9980 1.4176
O -0.6500 -0.7633 3.2355

Structure: COC(=O)[C@@]1(C(=O)O)OCC[C@@H]2CNO[C@@H]21

22
C9H8ClNO3
C 0.8758 -0.7411 2.6723
H 1.5835 -0.2372 -3.8666
C -0.4187 0.4820 -3.6728
C -1.2723 0.5546 -1.4100
H -0.8187 0.5259 5.0367
H -0.5702 0.6495 -4.7281
C 0.7803 -0.0137 -3.1793
C -0.0588 0.0535 -0.9312
Cl -2.9449 1.3800 -3.3474
H 0.7303 -1.8070 2.8643
C 1.0906 -0.5897 1.1694
O 2.1679 -0.9115 0.7070
H -2.0823 0.7790 -0.7298
C 0.9778 -0.2328 -1.8199
O -0.0420 0.0910 4.6603
H 1.9116 -0.6165 -1.4482
O -1.2715 0.3864 2.8225
C -0.2617 -0.0235 3.3442
H -0.7799 0.1223 1.0077
N 0.0281 -0.1382 0.4573
C -1.4345 0.7615 -2.7686
H 1.8095 -0.4747 3.1604

Structure: O=C(O)CC(=O)Nc1cccc(Cl)c1

26
C8H15NO2
H -1.0933 2.1934 3.2172
C -0.7969 -0.1228 0.6554
C -1.7144 2.6858 2.4690
H -1.6775 -0.5196 0.1369
O -2.0608 1.7716 1.4313
C 0.5456 -1.5344 -1.0092
H -1.1984 3.5488 2.0546
H -0.7088 -0.6112 1.6229
C 1.8105 -1.5687 -1.8583
C 0.4280 1.0375 -1.0552
H 1.4021 1.4646 -1.2775
H 1.8508 -0.7366 -2.5599
C -0.4274 2.0117 -0.2705
H 1.3186 -2.7420 0.6093
H -0.3219 -1.5586 -1.6783
H 1.8649 -2.4937 -2.4316
H -0.0854 0.8635 -2.0048
H 2.6966 -1.5172 -1.2224
H -0.4412 -2.7878 0.4774
H -2.6591 2.9913 2.9088
C 0.4849 -2.7530 -0.0959
C 0.4664 -0.2409 -0.2068
H 1.3316 -0.1916 0.4612
O -0.6649 3.1707 -0.5177
N -0.9019 1.3122 0.8200
H 0.5519 -3.6730 -0.6758

Structure: CON1C[C@@H](C(C)C)CC1=O

33
C13H17OPS
C 2.0663 -2.2285 1.8759
C -3.4650 -1.0872 -1.2571
C -4.4038 0.4585 -2.8411
C 3.1523 0.0682 -0.0689
H 3.0362 0.5612 1.9965
C -4.4974 -0.7246 -2.1123
H -1.5204 -0.5792 -0.4761
H 0.2226 0.7512 3.2546
O -1.1802 1.7436 -1.7797
H 1.4380 -3.0083 2.3061
H 2.5952 -0.0318 -0.9943
H 5.0371 -0.0982 0.8606
H 2.8742 -2.0007 2.5739
H 1.5859 -0.2146 3.8595
C 0.8165 2.0182 -0.5756
C 0.6773 -0.2377 3.2549
H 2.4951 -2.6073 0.9503
C -0.4886 1.7458 -0.6090
H -3.2027 2.2049 -3.2574
H 1.3663 2.1947 -1.4900
H -1.0655 1.5486 0.2866
P 1.0236 -0.7551 1.5285
H 4.9854 -0.4906 -0.9454
H -5.2010 0.7471 -3.5114
H -5.3657 -1.3589 -2.2150
C 2.3689 0.4698 1.1338
C -2.3375 -0.2807 -1.1199
S 1.6411 2.1467 0.9685
C -3.2928 1.2793 -2.7078
H -3.5242 -2.0095 -0.6968
C 4.4601 -0.1895 -0.0507
H -0.0260 -0.9396 3.7020
C -2.2714 0.9041 -1.8433

Structure: C=C[C@@H](S/C=C/Oc1ccccc1)P(C)C